Tautomers (computed, isolated molecules, 298.15 K, ±0.5 kcal/mol)

tautomer A: tautomer B | ΔH (A to B) (kcal/mol) | ΔG (A to B) (kcal/mol) | B at equilibrium (%)
O=[N+]([O-])c1cc(C(F)(F)F)n[nH]1: O=[N+]([O-])C1C=C(C(F)(F)F)N=N1 | 32.0 | 31.4 | <1
O=[N+]([O-])c1cc(C(F)(F)F)n[nH]1: [O-][N+](O)=C1C=C(C(F)(F)F)N=N1 | 24.7 | 24.8 | <1
O=[N+]([O-])c1cc(C(F)(F)F)n[nH]1: O=[N+]([O-])c1cc(C(F)(F)F)[nH]n1 | 1.3 | 1.1 | 14